Proton affinities of O=S(=O)(NC1CC2CCCC2C1)c1cnc2cnncc2c1, calculated (isolated molecules, 298.15 K, ±3 kJ/mol)

ion formed: atom, proton affinity (kJ/mol)
- O=S(=O)(NC1CC2CCCC2C1)c1cnc2c[nH+]ncc2c1: N, 928.7
- O=S(=O)(NC1CC2CCCC2C1)c1cnc2cn[nH+]cc2c1: N, 926.0
- O=S(=O)(NC1CC2CCCC2C1)c1c[nH+]c2cnncc2c1: N, 875.6
- O=S(=[OH+])(NC1CC2CCCC2C1)c1cnc2cnncc2c1: O, 795.8